Bond dissociation enthalpies of OCc1cc(F)on1, computed (gas phase, 298.15 K, ±0.02 eV)

| bond | radicals formed | bond dissociation enthalpy (eV) |
| --- | --- | --- |
| C-F | OCc1c[c]on1 + [F] | 5.602 |
| C-H | OCc1[c]c(F)on1 + [H] | 5.352 |
| O-H | [O]Cc1cc(F)on1 + [H] | 4.612 |
| C-C | [CH2]O + Fc1c[c]no1 | 4.539 |
| C-O | [OH] + [CH2]c1cc(F)on1 | 3.644 |
| C-H | O[CH]c1cc(F)on1 + [H] | 3.611 |